# Bond lengths and angles, computed (isolated molecules, atoms numbered as in the SMILES, hydrogens last)

## O=C[C@@H](S)/C=C\[N+](=O)[O-]

| bond | length (Å) |
| --- | --- |
| O1=C2 | 1.206 |
| C2-C3 | 1.512 |
| C3-S4 | 1.828 |
| C3-C5 | 1.488 |
| C5=C6 | 1.331 |
| C6-N7 | 1.451 |
| N7=O8 | 1.223 |
| N7-O9 | 1.226 |
| C2-H10 | 1.101 |
| C3-H11 | 1.087 |
| S4-H12 | 1.340 |
| C5-H13 | 1.083 |
| C6-H14 | 1.076 |

| angle | value (degrees) |
| --- | --- |
| O1-C2-C3 | 123.8 |
| C2-C3-S4 | 105.9 |
| C2-C3-C5 | 112.5 |
| S4-C3-C5 | 112.0 |
| C3-C5-C6 | 129.2 |
| C5-C6-N7 | 124.6 |
| C6-N7-O8 | 115.7 |
| C6-N7-O9 | 119.4 |
| O8-N7-O9 | 124.9 |

## O=C[C@@H](S)/C=C/c1ccc(C(F)(F)F)cc1

| bond | length (Å) |
| --- | --- |
| O1=C2 | 1.205 |
| C2-C3 | 1.514 |
| C3-S4 | 1.834 |
| C3-C5 | 1.487 |
| C5=C6 | 1.337 |
| C6-C7 | 1.467 |
| C7:C8 | 1.401 |
| C8:C9 | 1.383 |
| C9:C10 | 1.395 |
| C10-C11 | 1.499 |
| C11-F12 | 1.335 |
| C11-F13 | 1.341 |
| C11-F14 | 1.340 |
| C10:C15 | 1.386 |
| C15:C16 | 1.390 |
| C16:C7 | 1.395 |
| C2-H17 | 1.102 |
| C3-H18 | 1.091 |
| S4-H19 | 1.339 |
| C5-H20 | 1.083 |
| C6-H21 | 1.086 |
| C8-H22 | 1.081 |
| C9-H23 | 1.081 |
| C15-H24 | 1.079 |
| C16-H25 | 1.082 |

| angle | value (degrees) |
| --- | --- |
| O1-C2-C3 | 123.6 |
| C2-C3-S4 | 105.0 |
| C2-C3-C5 | 113.6 |
| S4-C3-C5 | 113.5 |
| C3-C5-C6 | 123.0 |
| C5-C6-C7 | 125.7 |
| C6-C7-C8 | 122.4 |
| C6-C7-C16 | 119.0 |
| C8-C7-C16 | 118.5 |
| C7-C8-C9 | 120.6 |
| C8-C9-C10 | 120.0 |
| C9-C10-C11 | 118.6 |
| C9-C10-C15 | 120.2 |
| C11-C10-C15 | 121.2 |

## O=C[C@@H](S)/C=C\c1ccc([N+](=O)[O-])cc1

| bond | length (Å) |
| --- | --- |
| O1=C2 | 1.205 |
| C2-C3 | 1.516 |
| C3-S4 | 1.834 |
| C3-C5 | 1.489 |
| C5=C6 | 1.339 |
| C6-C7 | 1.471 |
| C7:C8 | 1.399 |
| C8:C9 | 1.388 |
| C9:C10 | 1.385 |
| C10-N11 | 1.468 |
| N11=O12 | 1.222 |
| N11-O13 | 1.222 |
| C10:C14 | 1.387 |
| C14:C15 | 1.386 |
| C15:C7 | 1.400 |
| C2-H16 | 1.102 |
| C3-H17 | 1.091 |
| S4-H18 | 1.339 |
| C5-H19 | 1.082 |
| C6-H20 | 1.084 |
| C8-H21 | 1.081 |
| C9-H22 | 1.079 |
| C14-H23 | 1.078 |
| C15-H24 | 1.081 |

| angle | value (degrees) |
| --- | --- |
| O1-C2-C3 | 123.9 |
| C2-C3-S4 | 104.9 |
| C2-C3-C5 | 112.9 |
| S4-C3-C5 | 113.8 |
| C3-C5-C6 | 126.4 |
| C5-C6-C7 | 127.0 |
| C6-C7-C8 | 122.2 |
| C6-C7-C15 | 119.0 |
| C8-C7-C15 | 118.8 |
| C7-C8-C9 | 120.8 |
| C8-C9-C10 | 118.6 |
| C9-C10-N11 | 118.9 |
| C9-C10-C14 | 122.2 |
| N11-C10-C14 | 118.9 |

## O=C[C@@H]([SiH3])/C=C\O

| bond | length (Å) |
| --- | --- |
| O1=C2 | 1.216 |
| C2-C3 | 1.483 |
| C3-Si4 | 1.909 |
| C3-C5 | 1.506 |
| C5=C6 | 1.341 |
| C6-O7 | 1.345 |
| C2-H8 | 1.102 |
| C3-H9 | 1.093 |
| Si4-H10 | 1.471 |
| Si4-H11 | 1.471 |
| Si4-H12 | 1.478 |
| C5-H13 | 1.081 |
| C6-H14 | 1.081 |
| O7-H15 | 0.975 |

| angle | value (degrees) |
| --- | --- |
| O1-C2-C3 | 126.2 |
| C2-C3-Si4 | 107.5 |
| C2-C3-C5 | 120.4 |
| Si4-C3-C5 | 106.1 |
| C3-C5-C6 | 129.4 |
| C5-C6-O7 | 128.7 |